Relaxed molecules: calculated positions (Å); atoms in no particular order

O1: at (1.85, 1.75, 1.03)
H2: at (1.32, -3.77, -0.73)
H3: at (-1.72, 1.12, -0.60)
C4: at (0.11, -3.14, 0.94)
Br5: at (-1.20, 3.10, 1.62)
C6: at (-0.50, -2.07, 1.58)
N7: at (-0.09, -5.53, 1.92)
C8: at (-0.67, 2.91, -1.19)
H9: at (-1.58, 3.49, -1.27)
C10: at (-0.89, 1.39, -1.25)
H11: at (1.16, 0.80, -1.51)
C12: at (0.92, 1.86, 0.28)
C13: at (0.94, -1.65, -0.76)
C14: at (-0.39, -0.80, 1.05)
C15: at (0.00, -4.47, 1.49)
H16: at (1.50, -1.49, -1.66)
H17: at (-1.12, 1.04, -2.26)
C18: at (0.84, -2.94, -0.23)
H19: at (-1.05, -2.24, 2.50)
H20: at (0.00, 3.22, -2.00)
H21: at (0.63, 4.03, 0.23)
H22: at (-0.86, 0.04, 1.56)
C23: at (0.33, -0.57, -0.13)
C24: at (0.06, 3.12, 0.12)
C25: at (0.42, 0.81, -0.71)

SMILES: N#Cc1ccc([C@H]2CC[C@@H](Br)C2=O)cc1

N1: at (1.83, 3.10, -1.24)
C2: at (-1.53, 2.31, -1.53)
C3: at (0.63, -1.18, 0.77)
H4: at (-1.34, 1.85, -2.50)
S5: at (-1.14, 1.13, -0.23)
O6: at (0.72, -2.12, -0.21)
C7: at (0.04, -3.21, 0.23)
H8: at (0.61, 0.20, -1.57)
C9: at (-0.09, -1.66, 1.81)
H10: at (2.34, -0.01, 0.28)
H11: at (1.20, 0.76, 1.38)
H12: at (-2.59, 2.54, -1.42)
H13: at (0.02, -4.05, -0.44)
H14: at (-0.33, -1.12, 2.71)
H15: at (-1.05, -3.68, 2.04)
C16: at (1.28, 0.12, 0.50)
C17: at (-0.48, -2.99, 1.46)
C18: at (0.63, 0.85, -0.69)
C19: at (1.31, 2.09, -1.00)
O20: at (-1.13, 1.87, 1.04)
H21: at (-0.93, 3.20, -1.39)

SMILES: C[S@](=O)[C@@H](C#N)Cc1ccco1

C1: at (0.29, -0.32, -1.50)
C2: at (-0.70, -0.54, 1.13)
C3: at (0.17, -2.83, -1.50)
C4: at (0.17, 0.63, 0.81)
C5: at (0.63, 0.62, -0.62)
H6: at (-0.76, 4.29, 2.21)
C7: at (-0.57, 1.93, 1.13)
H8: at (1.23, -3.05, 0.38)
H9: at (0.66, -0.25, -2.52)
H10: at (1.25, 1.45, -0.93)
O11: at (0.33, 3.01, 1.00)
C12: at (-1.03, -1.49, 0.25)
C13: at (-0.56, -1.51, -1.18)
H14: at (-0.53, -3.66, -1.32)
H15: at (-1.67, -2.31, 0.56)
H16: at (1.91, -3.98, -0.95)
C17: at (-0.31, 4.24, 1.21)
H18: at (-1.08, -0.61, 2.14)
H19: at (-1.41, 2.05, 0.44)
H20: at (1.05, 0.62, 1.46)
H21: at (2.15, -2.24, -0.88)
H22: at (-0.97, 1.89, 2.15)
H23: at (-1.45, -1.48, -1.83)
H24: at (0.44, 5.02, 1.12)
H25: at (-1.10, 4.41, 0.47)
H26: at (0.40, -2.84, -2.57)
C27: at (1.44, -3.04, -0.69)

SMILES: CC[C@@H]1C=C[C@@H](COC)C=C1

H1: at (-0.99, -3.11, -0.75)
H2: at (-2.02, -1.94, 3.79)
H3: at (-2.52, -0.66, -0.49)
H4: at (1.43, 4.19, -2.02)
H5: at (-1.61, -3.66, 3.70)
C6: at (-1.78, -1.37, -0.12)
H7: at (1.81, 0.38, 0.37)
H8: at (0.17, -1.06, -1.61)
C9: at (-1.56, -2.63, 1.85)
C10: at (1.59, 3.73, -1.04)
H11: at (-3.20, -3.07, 3.15)
N12: at (-1.56, -2.36, -1.12)
C13: at (2.65, 2.61, -1.12)
O14: at (-2.36, -1.84, 1.11)
C15: at (1.50, 1.61, -1.36)
H16: at (-2.43, -2.75, -1.46)
O17: at (-0.51, -3.07, 1.45)
H18: at (3.43, 2.69, -1.87)
C19: at (-0.52, -0.56, 0.21)
C20: at (1.60, 0.25, -0.69)
N21: at (0.38, -0.52, -0.79)
H22: at (-0.45, 2.75, -1.22)
H23: at (0.40, 2.47, 0.31)
H24: at (2.42, -0.33, -1.13)
C25: at (-2.14, -2.86, 3.21)
C26: at (0.53, 2.64, -0.76)
H27: at (1.72, 4.51, -0.30)
H28: at (1.32, 1.49, -2.43)
H29: at (3.11, 2.44, -0.14)
O30: at (-0.41, 0.02, 1.27)

SMILES: CC(=O)O[C@H](N)C(=O)NCC1CCC1